## Deprotonation enthalpies (computed, gas phase, 298.15 K, ±0.6 kcal/mol)

### O=C(O)N(Cc1ccccc1)c1ncccn1

ion formed: atom | deprotonation enthalpy (kcal/mol)
- O=C([O-])N(Cc1ccccc1)c1ncccn1: O | 340.8

### O=C(O)N1C(CNC2CCCCCC2)CSC1F

- O=C([O-])N1C(CNC2CCCCCC2)CSC1F: O | 330.2
- O=C(O)N1C(C[N-]C2CCCCCC2)CSC1F: N | 375.2

### O=C(O)N1CCCC2COCCC21OC(F)(F)F

- O=C([O-])N1CCCC2COCCC21OC(F)(F)F: O | 332.2

### O=C(O)NC(=O)c1nncc(OC(F)(F)F)n1

- O=C([O-])NC(=O)c1nncc(OC(F)(F)F)n1: O | 324.7
- O=C(O)[N-]C(=O)c1nncc(OC(F)(F)F)n1: N | 332.1

### O=C(O)NNc1nc2c(nc1NO)CC2

- O=C([O-])NNc1nc2c(nc1NO)CC2: O | 327.9
- O=C(O)N[N-]c1nc2c(nc1NO)CC2: N | 331.0
- O=C(O)[N-]Nc1nc2c(nc1NO)CC2: N | 332.7
- O=C(O)NNc1nc2c(nc1[N-]O)CC2: N | 334.0
- O=C(O)NNc1nc2c(nc1N[O-])CC2: O | 335.6